Bonds broken and formed (computed, gas phase, 298.15 K, bond dissociation enthalpies in kJ/mol, from a machine-learned potential, ±2 kJ/mol)

N#CC1CCCC(Br)N1 + hydrogen peroxide, OO -> OC1CCCC(Br)N1 + N#CO; broken C-C in N#CC1CCCC(Br)N1 467.6, O-O in hydrogen peroxide, OO 209.5; formed C-O in OC1CCCC(Br)N1 395.4, C-O in N#CO 491.9; ΔH 677.1 - 887.3 = -210.2 kJ/mol